Reaction thermochemistry, calculated (gas phase, 298.15 K, ±3 kJ/mol):

| reaction | ΔH (kJ/mol) | ΔG (kJ/mol) |
| --- | --- | --- |
| N#CC1CC(F)CO1 + ClCl ⇌ N#CC1(Cl)CC(F)CO1 + Cl | -116.9 | -113.8 |
| N#CC1CC(F)CO1 + ClCl ⇌ N#CC1OCC(F)C1Cl + Cl | -107.7 | -105.8 |
| N#CC1CC(F)CO1 + C ⇌ C#N + CC1CC(F)CO1 | 13.2 | 10.8 |
| N#CC1CC(F)CO1 + O ⇌ NC(=O)C1CC(F)CO1 | -97.2 | -49.2 |
| C#CCCOC(=O)OCc1ccncc1 + C ⇌ C#CCC + COC(=O)OCc1ccncc1 | 21.8 | 8.2 |
| C#CCCOC(=O)OCc1ccncc1 + C ⇌ C#CCCOC(=O)OC + Cc1ccncc1 | 13.7 | -4.5 |
| C#CCCOC(=O)OCc1ccncc1 + ClCl ⇌ C#CC(Cl)COC(=O)OCc1ccncc1 + Cl | -104.8 | -102.6 |
| C#CCCOC(=O)OCc1ccncc1 + [H][H] ⇌ C=CCCOC(=O)OCc1ccncc1 | -167.3 | -133.3 |
| CNC1CCCNCC1 + ClCl ⇌ CNC1CCNC(Cl)CC1 + Cl | -152.9 | -151.1 |
| CNC1CCCNCC1 + ClCl ⇌ CNC1CCNCC(Cl)C1 + Cl | -137.8 | -135.7 |
| CSC(NCN)C(=O)O + ClCl ⇌ CSC(NC(N)Cl)C(=O)O + Cl | -136.1 | -133.2 |
| CSC(NCN)C(=O)O + CO ⇌ COC(=O)C(NCN)SC + O | -13.9 | -10.4 |
| CSC(NCN)C(=O)O + C ⇌ CSC(C)NCN + O=CO | 36.1 | 25.3 |
| CSC(NCN)C(=O)O ⇌ CSCNCN + O=C=O | -27.8 | -71.7 |
| Cc1ccc(C=CC=N)cc1 + C=CC=C ⇌ Cc1ccc(C2CC=CCC2C=N)cc1 | -138.2 | -76.3 |
| Cc1ccc(C=CC=N)cc1 + Br ⇌ Cc1ccc(C(Br)CC=N)cc1 | -40.6 | 3.3 |
| Cc1ccc(C=CC=N)cc1 + O ⇌ Cc1ccc(CC(O)C=N)cc1 | -22.9 | 25.1 |
| Cc1ccc(C=CC=N)cc1 + Cl ⇌ Cc1ccc(C(Cl)CC=N)cc1 | -31.6 | 12.2 |
| CSc1cc2ccc(NC(C)=O)cc2o1 + ClCl ⇌ CC(=O)Nc1ccc2cc(SCCl)oc2c1 + Cl | -111.5 | -106.7 |
| CSc1cc2ccc(NC(C)=O)cc2o1 + ClCl ⇌ CSc1cc2ccc(NC(=O)CCl)cc2o1 + Cl | -113.4 | -107.6 |
| CSc1cc2ccc(NC(C)=O)cc2o1 + ClCl ⇌ CSc1cc2c(Cl)cc(NC(C)=O)cc2o1 + Cl | -122.4 | -120.2 |
| CSc1cc2ccc(NC(C)=O)cc2o1 + O[N+](=O)[O-] ⇌ CSc1cc2ccc(NC(C)=O)c([N+](=O)[O-])c2o1 + O | -107.9 | -99.4 |